**Proton affinities (calculated, isolated molecules, 298.15 K, ±0.02 eV)**

Clc1nc2ccc(-c3ccccc3)cc2[nH]1:

ion formed	atom	proton affinity (eV)
Clc1[nH]c2cc(-c3ccccc3)ccc2[nH+]1	N	9.713

CCOc1cnccn1:

ion formed	atom	proton affinity (eV)
CCOc1c[nH+]ccn1	N	9.373
CCOc1cncc[nH+]1	N	9.270
CC[OH+]c1cnccn1	O	7.922

[SiH3]CC=Cc1ccncc1:

ion formed	atom	proton affinity (eV)
[SiH3]CC=Cc1cc[nH+]cc1	N	10.000

O=[N+]([O-])C=CCS:

ion formed	atom	proton affinity (eV)
O=[N+]([O-])C=CC[SH2+]	S	7.991

COCC(C(=O)NCC(C)=O)C(C)C:

ion formed	atom	proton affinity (eV)
COCC(C(=[OH+])NCC(C)=O)C(C)C	O	9.845

COOCc1ccc(N)cc1:

ion formed	atom	proton affinity (eV)
COOCc1ccc([NH3+])cc1	N	9.176

C#CC(N)C(=O)OCC=O:

ion formed	atom	proton affinity (eV)
C#CC([NH3+])C(=O)OCC=O	N	9.413
C#CC(N)C(=[OH+])OCC=O	O	8.971

COc1ccc(-c2cc(CF)[nH]n2)cc1:

ion formed	atom	proton affinity (eV)
COc1ccc(-c2cc(CF)[nH][nH+]2)cc1	N	9.679
C[OH+]c1ccc(-c2cc(CF)[nH]n2)cc1	O	8.280

CC(=O)OC1COC(F)C1:

ion formed	atom	proton affinity (eV)
CC(=[OH+])OC1COC(F)C1	O	8.702
CC(=O)[OH+]C1COC(F)C1	O	7.861

C#CCC=CC(=O)OCNC(C)=O:

ion formed	atom	proton affinity (eV)
C#CCC=CC(=O)OCNC(C)=[OH+]	O	9.525

COCc1cccnc1[SiH3]:

ion formed	atom	proton affinity (eV)
COCc1ccc[nH+]c1[SiH3]	N	10.052
C[OH+]Cc1cccnc1[SiH3]	O	8.458